# Computed acidities (gas phase, 298.15 K, from a machine-learned potential, ±0.5 kcal/mol)

## CN(C)CNC(=O)CCCl

{"ion_formed": "CN(C)C[N-]C(=O)CCCl", "atom": "N", "deprotonation_enthalpy_kcal_per_mol": 351.0}

## COC(=O)c1nc(C)c[nH]1

{"ion_formed": "COC(=O)c1nc(C)c[n-]1", "atom": "N", "deprotonation_enthalpy_kcal_per_mol": 343.4}